Calculated bond lengths and angles (isolated molecules, atoms numbered as in the SMILES, hydrogens last)

**CC(C)C[Si](C)(C)[C@@H]1[C@H](C=O)CO[C@@H]1Cl**

bond: length (Å)
C1-C2: 1.525
C2-C3: 1.525
C2-C4: 1.536
C4-Si5: 1.880
Si5-C6: 1.868
Si5-C7: 1.870
Si5-C8: 1.904
C8-C9: 1.556
C9-C10: 1.508
C10=O11: 1.208
C9-C12: 1.541
C12-O13: 1.432
O13-C14: 1.377
C14-Cl15: 1.834
C14-C8: 1.515
C1-H16: 1.091
C1-H17: 1.092
C1-H18: 1.090
C2-H19: 1.094
C3-H20: 1.090
C3-H21: 1.092
C3-H22: 1.090
C4-H23: 1.092
C4-H24: 1.095
C6-H25: 1.092
C6-H26: 1.092
C6-H27: 1.090
C7-H28: 1.091
C7-H29: 1.092
C7-H30: 1.090
C8-H31: 1.098
C9-H32: 1.088
C10-H33: 1.105
C12-H34: 1.093
C12-H35: 1.086
C14-H36: 1.084

angle: value (degrees)
C1-C2-C3: 110.0
C1-C2-C4: 110.2
C3-C2-C4: 111.9
C2-C4-Si5: 115.7
C4-Si5-C6: 110.8
C4-Si5-C7: 111.1
C4-Si5-C8: 115.0
C6-Si5-C7: 111.3
C6-Si5-C8: 104.2
C7-Si5-C8: 104.2
Si5-C8-C9: 121.1
Si5-C8-C14: 120.6
C9-C8-C14: 102.1
C8-C9-C10: 113.3

**CC(C)C[Si](C)(C)[C@@H]1[C@H](C=O)CO[C@H]1Cl**

bond: length (Å)
C1-C2: 1.524
C2-C3: 1.525
C2-C4: 1.535
C4-Si5: 1.881
Si5-C6: 1.873
Si5-C7: 1.864
Si5-C8: 1.910
C8-C9: 1.553
C9-C10: 1.503
C10=O11: 1.208
C9-C12: 1.528
C12-O13: 1.438
O13-C14: 1.373
C14-Cl15: 1.841
C14-C8: 1.520
C1-H16: 1.090
C1-H17: 1.090
C1-H18: 1.092
C2-H19: 1.095
C3-H20: 1.092
C3-H21: 1.090
C3-H22: 1.090
C4-H23: 1.096
C4-H24: 1.097
C6-H25: 1.090
C6-H26: 1.092
C6-H27: 1.091
C7-H28: 1.091
C7-H29: 1.092
C7-H30: 1.090
C8-H31: 1.091
C9-H32: 1.093
C10-H33: 1.104
C12-H34: 1.088
C12-H35: 1.087
C14-H36: 1.085

angle: value (degrees)
C1-C2-C3: 110.1
C1-C2-C4: 111.9
C3-C2-C4: 110.4
C2-C4-Si5: 118.9
C4-Si5-C6: 112.3
C4-Si5-C7: 108.8
C4-Si5-C8: 106.4
C6-Si5-C7: 109.1
C6-Si5-C8: 109.1
C7-Si5-C8: 111.2
Si5-C8-C9: 118.2
Si5-C8-C14: 110.3
C9-C8-C14: 99.1
C8-C9-C10: 113.5

**CC(C)C[Si](C)(C)Oc1nnccc1C(=O)O**

bond: length (Å)
C1-C2: 1.526
C2-C3: 1.525
C2-C4: 1.535
C4-Si5: 1.860
Si5-C6: 1.856
Si5-C7: 1.852
Si5-O8: 1.712
O8-C9: 1.343
C9:N10: 1.323
N10:N11: 1.332
N11:C12: 1.327
C12:C13: 1.395
C13:C14: 1.376
C14-C15: 1.504
C15=O16: 1.201
C15-O17: 1.334
C14:C9: 1.407
C1-H18: 1.090
C1-H19: 1.090
C1-H20: 1.092
C2-H21: 1.095
C3-H22: 1.090
C3-H23: 1.090
C3-H24: 1.092
C4-H25: 1.094
C4-H26: 1.098
C6-H27: 1.091
C6-H28: 1.090
C6-H29: 1.091
C7-H30: 1.091
C7-H31: 1.091
C7-H32: 1.088
C12-H33: 1.080
C13-H34: 1.080
O17-H35: 0.973

angle: value (degrees)
C1-C2-C3: 110.0
C1-C2-C4: 111.7
C3-C2-C4: 110.1
C2-C4-Si5: 118.4
C4-Si5-C6: 111.3
C4-Si5-C7: 111.8
C4-Si5-O8: 112.1
C6-Si5-C7: 111.6
C6-Si5-O8: 100.3
C7-Si5-O8: 109.2
Si5-O8-C9: 125.1
O8-C9-N10: 116.7
O8-C9-C14: 119.6
N10-C9-C14: 123.8

**CC(C)C[Si](C)(C)c1ncc(/C=N/O)o1**

bond: length (Å)
C1-C2: 1.525
C2-C3: 1.525
C2-C4: 1.534
C4-Si5: 1.870
Si5-C6: 1.858
Si5-C7: 1.863
Si5-C8: 1.886
C8:N9: 1.302
N9:C10: 1.383
C10:C11: 1.359
C11-C12: 1.440
C12=N13: 1.279
N13-O14: 1.397
C11:O15: 1.360
O15:C8: 1.370
C1-H16: 1.092
C1-H17: 1.090
C1-H18: 1.090
C2-H19: 1.095
C3-H20: 1.091
C3-H21: 1.092
C3-H22: 1.090
C4-H23: 1.097
C4-H24: 1.096
C6-H25: 1.090
C6-H26: 1.091
C6-H27: 1.090
C7-H28: 1.090
C7-H29: 1.090
C7-H30: 1.091
C10-H31: 1.075
C12-H32: 1.086
O14-H33: 0.960

angle: value (degrees)
C1-C2-C3: 110.1
C1-C2-C4: 110.2
C3-C2-C4: 112.0
C2-C4-Si5: 117.4
C4-Si5-C6: 112.9
C4-Si5-C7: 109.9
C4-Si5-C8: 108.1
C6-Si5-C7: 111.8
C6-Si5-C8: 106.3
C7-Si5-C8: 107.6
Si5-C8-N9: 128.4
Si5-C8-O15: 118.8
N9-C8-O15: 112.8
C8-N9-C10: 105.2